Electron affinities of radicals (calculated, isolated molecules, 298.15 K, ±2 kJ/mol)

radical,anion,electron affinity (kJ/mol)
CC(CCN(C)C)P([O])(=O)O,CC(CCN(C)C)P(=O)([O-])O,342.9